## Geometry, calculated (isolated molecules, Å, at the energy minimum)

### O[C@H]1CC[C@@H]2O[C@H](Cl)C[C@H]2N1, C7H12ClNO2

Rotational constants (GHz): 2.158, 0.545, 0.495

23
O[C@H]1CC[C@@H]2O[C@H](Cl)C[C@H]2N1 C7H12ClNO2
C -0.43 0.36 1.89
H 0.37 -1.32 -3.37
C -0.13 -0.76 -2.59
C 0.83 1.55 -0.00
C 0.73 0.22 -0.71
C -0.57 -1.58 -1.37
H 1.67 0.68 1.79
H 1.76 2.07 -0.25
O 0.70 0.27 -2.14
Cl -1.59 -0.06 -3.41
H 0.20 -2.33 -1.15
H -0.00 2.18 -0.31
N -0.47 -0.86 1.08
H 1.58 -0.41 -0.40
H -1.38 0.20 -0.52
H -1.29 -1.38 1.36
C -0.55 -0.49 -0.32
H 0.73 2.14 2.09
H -1.35 0.95 1.77
O -0.40 0.01 3.25
C 0.77 1.23 1.50
H 0.35 -0.58 3.36
H -1.52 -2.07 -1.53

### O[C@H]1CC[C@H]2OCNC[C@H]12, C7H13NO2

Rotational constants (GHz): 2.289, 1.137, 0.810

23
O[C@H]1CC[C@H]2OCNC[C@H]12 C7H13NO2
H -1.13 0.50 -2.60
H 0.98 -0.59 2.34
C -0.13 -0.25 0.50
C 1.37 2.08 0.35
C 1.09 -0.09 1.38
H -2.04 0.86 -1.14
O -1.02 -2.54 0.84
C 0.03 0.59 -0.75
H 0.91 0.22 -1.30
H -1.82 -2.15 1.22
O 0.22 1.95 -0.45
C -0.48 -1.61 -0.08
H -0.99 0.14 1.05
C -1.22 0.27 -1.54
H -1.22 -1.86 -2.13
H 1.50 3.14 0.57
C -1.43 -1.24 -1.26
H 2.00 1.57 2.21
H 1.97 -0.52 0.87
H -2.46 -1.45 -0.96
H 2.24 1.72 -0.24
N 1.22 1.35 1.60
H 0.42 -2.09 -0.46

### O[C@H]1CC[C@H]2OCNC[C@@H]12, C7H13NO2

Rotational constants (GHz): 2.302, 1.187, 0.923

23
O[C@H]1CC[C@H]2OCNC[C@@H]12 C7H13NO2
O -1.83 -0.96 1.76
C -0.11 0.46 0.84
C 1.06 -1.20 -0.52
H 0.18 -2.87 0.63
H -0.96 -2.02 -0.39
C 1.22 0.19 0.14
H 1.05 2.49 -2.17
O 1.64 1.22 -0.74
C -0.46 -0.92 1.38
H 0.01 1.19 1.64
H -1.45 0.19 -0.85
H -2.02 -1.84 2.10
H -2.04 1.32 0.34
H 2.01 0.14 0.89
C -1.14 0.98 -0.17
C 0.61 1.66 -1.62
N -0.60 2.07 -0.98
H -0.41 2.88 -0.39
H 0.81 -1.09 -1.57
H 0.17 -1.12 2.25
H 1.99 -1.76 -0.47
C -0.09 -1.89 0.25
H 0.36 0.86 -2.32

### O[C@H]1CCC[C@@H](C(F)(F)F)OC1, C7H11F3O2

Rotational constants (GHz): 1.794, 0.576, 0.503

23
O[C@H]1CCC[C@@H](C(F)(F)F)OC1 C7H11F3O2
H 1.27 0.50 3.38
C 0.91 0.73 1.47
O -1.30 0.35 0.55
C -2.17 -1.28 -0.96
H 1.80 0.92 -1.88
F -2.29 -1.61 -2.25
H 2.58 1.40 0.34
C -0.30 -0.19 1.40
F -3.40 -1.07 -0.49
C -1.29 -0.05 -0.80
C 1.06 0.87 -1.09
H -0.07 -0.32 -2.50
C 0.08 -0.26 -1.43
O 1.75 0.35 2.56
C 1.79 0.66 0.23
F -1.68 -2.35 -0.32
H -0.76 -0.25 2.39
H -0.01 -1.20 1.11
H 0.50 -1.22 -1.12
H 0.54 1.75 1.60
H 2.28 -0.32 0.23
H 0.53 1.83 -1.09
H -1.81 0.75 -1.33

### O[C@H]1CCC[C@@H](/N=N/[C@@H]2Cc3ncnnc3C2)C1, C12H17N5O

Rotational constants (GHz): 1.487, 0.138, 0.128

35
O[C@H]1CCC[C@@H](/N=N/[C@@H]2Cc3ncnnc3C2)C1 C12H17N5O
N 5.32 0.35 -3.70
C -3.75 -0.83 0.77
H 2.31 2.09 -0.62
H -4.87 -0.40 2.55
H 1.26 0.26 -2.79
C -3.84 -0.62 2.27
C -1.47 0.21 2.30
O -4.53 -1.93 0.33
H 3.27 1.15 0.53
C 5.73 1.15 -2.73
N 4.08 -0.20 -3.62
H -3.56 -1.56 2.76
H -2.27 -1.25 -0.73
H -1.63 0.92 0.26
H -2.00 -2.07 0.81
H 6.72 1.55 -2.86
C 3.86 0.97 -1.55
C -1.38 -0.00 0.79
N -0.01 -0.39 0.45
H -2.96 0.63 3.80
N 0.51 0.36 -0.39
C 1.99 -0.34 -2.23
H -4.08 0.09 0.26
H -3.23 1.44 2.27
H 1.82 -1.38 -2.47
H -5.44 -1.77 0.59
H 2.17 -0.90 -0.14
C -2.32 -1.13 0.35
C -2.90 0.50 2.72
C 2.84 1.15 -0.47
C 3.38 0.12 -2.56
N 5.06 1.51 -1.62
C 1.87 -0.03 -0.73
H -0.81 1.03 2.59
H -1.11 -0.69 2.80

### O[C@H]1CCC[C@H](N[C@H]2CCc3cnccc3C2)CC1, C16H24N2O

Rotational constants (GHz): 0.896, 0.170, 0.162

43
O[C@H]1CCC[C@H](N[C@H]2CCc3cnccc3C2)CC1 C16H24N2O
H 0.14 -0.30 -2.96
H -2.10 0.32 -3.14
H 0.97 -0.26 0.38
C 0.80 1.66 -2.39
H -0.51 -3.46 1.78
H -1.78 -1.54 2.57
O 0.04 1.39 -4.61
C -1.56 2.41 -3.09
H -1.63 3.24 -2.38
H 1.82 1.72 -2.76
C 0.19 0.23 2.76
H 0.70 1.19 2.66
H 0.30 3.24 -3.73
C -0.68 -0.01 1.54
H 1.88 -4.10 2.31
N 3.08 -2.91 3.47
C -0.55 0.00 -0.94
H -1.51 0.70 1.56
C 2.00 -3.10 2.72
C 3.23 -1.68 3.98
H -3.32 1.38 -2.48
C -0.10 2.24 -3.47
C 0.47 0.20 -2.05
C 1.03 -2.14 2.43
H 4.11 -1.52 4.59
H -0.46 1.77 -5.33
H 0.74 2.28 -1.49
C -1.25 -1.44 1.62
H -1.57 1.84 -0.56
H -1.98 -1.61 0.83
H 2.51 0.33 4.21
C -0.13 -2.47 1.53
C 1.20 -0.87 2.98
H 1.39 -0.31 -1.75
H 0.23 -2.53 0.50
C -1.79 0.89 -1.06
H -2.61 0.43 -0.51
H -0.89 -1.05 -1.01
C 2.33 -0.65 3.77
N 0.10 0.27 0.34
C -2.25 1.19 -2.49
H -2.10 2.74 -3.99
H -0.45 0.30 3.65